## Heats of reaction, computed (gas phase, 298.15 K, machine-learned potential, ±0.8 kcal/mol)

| reaction | reaction enthalpy (kcal/mol) | Gibbs energy of reaction (kcal/mol) |
| --- | --- | --- |
| CC(CF)S(C)(=O)=O + O=CNCO ⇌ CS(=O)(=O)C(CF)C(=O)NCO + methane, C | -6.4 | -3.8 |
| O=C(NCO)C(CF)S(=O)(=O)CCl + hydrogen chloride, Cl ⇌ CS(=O)(=O)C(CF)C(=O)NCO + chlorine, ClCl | 20.7 | 20.1 |
| CS(=O)(=O)C(C(=O)NCO)C(F)Cl + hydrogen chloride, Cl ⇌ CS(=O)(=O)C(CF)C(=O)NCO + chlorine, ClCl | 25.8 | 25.0 |
| CS(=O)(=O)C(CF)C(=O)O + NCO ⇌ CS(=O)(=O)C(CF)C(=O)NCO + water, O | -9.3 | -8.1 |
| CS(=O)(=O)C(CF)C(=O)NC=O + hydrogen, [H][H] ⇌ CS(=O)(=O)C(CF)C(=O)NCO | -13.3 | -4.1 |
| CCF + CS(=O)(=O)CC(=O)NCO ⇌ CS(=O)(=O)C(CF)C(=O)NCO + methane, C | -0.5 | 1.7 |
| CS(=O)(=O)CC(CO)C(=O)O + NCCN ⇌ CS(=O)(=O)CC(CO)C(=O)NCCN + water, O | -11.9 | -10.7 |
| CS(=O)(=O)CC(C=O)C(=O)NCCN + hydrogen, [H][H] ⇌ CS(=O)(=O)CC(CO)C(=O)NCCN | -21.2 | -12.8 |
| CC(CO)C(=O)NCCN + dimethyl sulfone, CS(C)(=O)=O ⇌ CS(=O)(=O)CC(CO)C(=O)NCCN + methane, C | -6.3 | -3.3 |
| NCCNC(=O)C(CO)CS(=O)(=O)CCl + hydrogen chloride, Cl ⇌ CS(=O)(=O)CC(CO)C(=O)NCCN + chlorine, ClCl | 19.9 | 19.1 |
| CC(=O)NCCN + CS(=O)(=O)CCCO ⇌ CS(=O)(=O)CC(CO)C(=O)NCCN + methane, C | -7.3 | -3.4 |
| C=C(CS(C)(=O)=O)C(=O)NCCN + water, O ⇌ CS(=O)(=O)CC(CO)C(=O)NCCN | -11.3 | 0.7 |
| CS(=O)(=O)CC(CO)C(=O)NC(Cl)CN + hydrogen chloride, Cl ⇌ CS(=O)(=O)CC(CO)C(=O)NCCN + chlorine, ClCl | 28.9 | 27.7 |
| CCC(=O)NCS + dimethyl sulfone, CS(C)(=O)=O ⇌ CS(=O)(=O)CCC(=O)NCS + methane, C | -3.8 | -1.3 |
| CS(=O)(=O)CCC(=O)NC(S)Cl + hydrogen chloride, Cl ⇌ CS(=O)(=O)CCC(=O)NCS + chlorine, ClCl | 25.9 | 25.2 |
| CS(=O)(=O)CCC(=O)O + NCS ⇌ CS(=O)(=O)CCC(=O)NCS + water, O | -6.1 | -4.5 |
| CS(=O)(=O)CC(Cl)C(=O)NCS + hydrogen chloride, Cl ⇌ CS(=O)(=O)CCC(=O)NCS + chlorine, ClCl | 26.2 | 25.4 |
| CCCS(C)(=O)=O + O=CNCS ⇌ CS(=O)(=O)CCC(=O)NCS + methane, C | -9.7 | -6.7 |
| CS(=O)(=O)CCC(=O)NCS(=O)(=O)CCl + hydrogen chloride, Cl ⇌ CS(=O)(=O)CCC(=O)NCS(C)(=O)=O + chlorine, ClCl | 21.8 | 21.6 |
| CS(=O)(=O)CNC(=O)CC(Cl)S(C)(=O)=O + hydrogen chloride, Cl ⇌ CS(=O)(=O)CCC(=O)NCS(C)(=O)=O + chlorine, ClCl | 23.6 | 24.0 |
| CCC(=O)NCS(C)(=O)=O + dimethyl sulfone, CS(C)(=O)=O ⇌ CS(=O)(=O)CCC(=O)NCS(C)(=O)=O + methane, C | -5.9 | -2.0 |
| CC(=O)NCS(C)(=O)=O + CCS(C)(=O)=O ⇌ CS(=O)(=O)CCC(=O)NCS(C)(=O)=O + methane, C | -5.2 | -0.2 |
| CS(=O)(=O)CCC(=O)O + CS(=O)(=O)CN ⇌ CS(=O)(=O)CCC(=O)NCS(C)(=O)=O + water, O | -8.4 | -5.2 |
| CS(=O)(=O)CN + NC(=O)CC(C=O)C(=O)O ⇌ CS(=O)(=O)CNC(=O)C(C=O)CC(N)=O + water, O | -7.2 | -5.4 |
| CS(=O)(=O)CNC(=O)C(CC(N)=O)C(=O)O + water, O ⇌ CS(=O)(=O)CNC(=O)C(C=O)CC(N)=O + hydrogen peroxide, OO | 89.6 | 85.8 |
| CCC(N)=O + CS(=O)(=O)CNC(=O)CC=O ⇌ CS(=O)(=O)CNC(=O)C(C=O)CC(N)=O + methane, C | -6.7 | -2.9 |
| acetaldehyde, CC=O + CS(=O)(=O)CNC(=O)CCC(N)=O ⇌ CS(=O)(=O)CNC(=O)C(C=O)CC(N)=O + methane, C | -2.1 | -0.6 |
| CS(=O)(=O)CNC(=O)C(C=NO)CC(N)=O + water, O ⇌ CS(=O)(=O)CNC(=O)C(C=O)CC(N)=O + hydroxylamine, NO | 13.5 | 11.5 |
| CS(=O)(=O)CNC(=O)C(CO)CC(N)=O ⇌ CS(=O)(=O)CNC(=O)C(C=O)CC(N)=O + hydrogen, [H][H] | 20.9 | 11.6 |
| CS(=O)(=O)C(Cl)NC(=O)C(C=O)CC(N)=O + hydrogen chloride, Cl ⇌ CS(=O)(=O)CNC(=O)C(C=O)CC(N)=O + chlorine, ClCl | 25.2 | 23.3 |
| CS(=O)(=O)CNC(=O)C(CC(N)=O)C(O)C#N ⇌ CS(=O)(=O)CNC(=O)C(C=O)CC(N)=O + hydrogen cyanide, C#N | 16.1 | 3.6 |
| CC(C)C(CS(C)(=O)=O)C(=O)NCS(C)(=O)=O ⇌ CS(=O)(=O)CNC(=O)C(CS(C)(=O)=O)C1CC1 + hydrogen, [H][H] | 32.0 | 24.4 |
| CC(=O)NCS(C)(=O)=O + CS(=O)(=O)CCC1CC1 ⇌ CS(=O)(=O)CNC(=O)C(CS(C)(=O)=O)C1CC1 + methane, C | -7.3 | -1.9 |
| CS(=O)(=O)CNC(=O)C(Cl)(CS(C)(=O)=O)C1CC1 + hydrogen chloride, Cl ⇌ CS(=O)(=O)CNC(=O)C(CS(C)(=O)=O)C1CC1 + chlorine, ClCl | 24.2 | 23.6 |
| CC(C(=O)NCS(C)(=O)=O)C1CC1 + dimethyl sulfone, CS(C)(=O)=O ⇌ CS(=O)(=O)CNC(=O)C(CS(C)(=O)=O)C1CC1 + methane, C | -5.5 | -2.2 |
| CCCC(CS(C)(=O)=O)C(=O)NCS(C)(=O)=O ⇌ CS(=O)(=O)CNC(=O)C(CS(C)(=O)=O)C1CC1 + hydrogen, [H][H] | 33.2 | 25.3 |
| CS(=O)(=O)CC(C(=O)O)C1CC1 + CS(=O)(=O)CN ⇌ CS(=O)(=O)CNC(=O)C(CS(C)(=O)=O)C1CC1 + water, O | -9.3 | -6.1 |
| CS(=O)(=O)CC(C(=O)NCS(=O)(=O)CCl)C1CC1 + hydrogen chloride, Cl ⇌ CS(=O)(=O)CNC(=O)C(CS(C)(=O)=O)C1CC1 + chlorine, ClCl | 20.0 | 19.6 |
| CS(=O)(=O)C(Cl)NC(=O)CCC#N + hydrogen chloride, Cl ⇌ CS(=O)(=O)CNC(=O)CCC#N + chlorine, ClCl | 24.3 | 23.5 |
| CS(=O)(=O)CN + N#CCCC(=O)O ⇌ CS(=O)(=O)CNC(=O)CCC#N + water, O | -6.3 | -3.8 |
| CS(=O)(=O)CNC(=O)CC(Cl)C#N + hydrogen chloride, Cl ⇌ CS(=O)(=O)CNC(=O)CCC#N + chlorine, ClCl | 22.9 | 22.3 |
| acetonitrile, CC#N + CCC(=O)NCS(C)(=O)=O ⇌ CS(=O)(=O)CNC(=O)CCC#N + methane, C | -2.0 | -0.1 |
| hydrogen cyanide, C#N + CCCC(=O)NCS(C)(=O)=O ⇌ CS(=O)(=O)CNC(=O)CCC#N + methane, C | -9.6 | -8.8 |
| CS(=O)(=O)CNC(=O)CCC(N)=O ⇌ CS(=O)(=O)CNC(=O)CCC#N + water, O | 19.9 | 7.5 |
| CSC(C)C(=O)O + aminomethylcyclopropane, NCC1CC1 ⇌ CSC(C)C(=O)NCC1CC1 + water, O | -8.9 | -7.1 |
| CSC(C)C(=O)NCC(C)C ⇌ CSC(C)C(=O)NCC1CC1 + hydrogen, [H][H] | 38.0 | 30.2 |
| CC(C(=O)NCC1CC1)S(C)=O + water, O ⇌ CSC(C)C(=O)NCC1CC1 + hydrogen peroxide, OO | 54.4 | 53.0 |
| CCCCNC(=O)C(C)SC ⇌ CSC(C)C(=O)NCC1CC1 + hydrogen, [H][H] | 35.7 | 28.1 |
| CSC(C)C + O=CNCC1CC1 ⇌ CSC(C)C(=O)NCC1CC1 + methane, C | -9.9 | -6.9 |
| CSC(CCl)C(=O)NCC1CC1 + hydrogen chloride, Cl ⇌ CSC(C)C(=O)NCC1CC1 + chlorine, ClCl | 27.3 | 26.9 |
| methylcyclopropane, CC1CC1 + CNC(=O)C(C)SC ⇌ CSC(C)C(=O)NCC1CC1 + methane, C | -5.2 | -2.0 |
| CSC(C)C(=O)NCC1(Cl)CC1 + hydrogen chloride, Cl ⇌ CSC(C)C(=O)NCC1CC1 + chlorine, ClCl | 31.6 | 30.4 |